## Calculated vibrations (isolated molecules, harmonic)

### CN[C@H]1CO[C@H](/N=C\N(C(F)F)[C@@H]2CCCN2)C1, C11H20F2N4O

Frequencies (harmonic, cm-1): 9, 28, 38, 58, 61, 83, 104, 117, 132, 147, 168, 204, 229, 242, 272, 290, 326, 361, 389, 415, 474, 509, 542, 564, 588, 606, 655, 694, 740, 769, 795, 833, 857, 866, 873, 894, 920, 938, 943, 951, 968, 978, 988, 995, 1045, 1054, 1063, 1090, 1098, 1101, 1110, 1129, 1147, 1148, 1170, 1185, 1208, 1213, 1222, 1247, 1264, 1270, 1278, 1293, 1317, 1330, 1344, 1351, 1362, 1383, 1386, 1389, 1392, 1413, 1450, 1456, 1462, 1467, 1480, 1493, 1494, 1501, 1505, 1506, 1522, 1527, 1533, 1704, 2971, 2973, 2988, 3030, 3031, 3050, 3060, 3069, 3084, 3095, 3102, 3117, 3125, 3129, 3136, 3151, 3178, 3190, 3528, 3577
Zero-point energy: 204.9 kcal/mol
Entropy at 298.15 K (vibrations below 60 cm^-1 counted as 60): 576.7 J/(mol K)
Rotational constants (GHz): 0.635, 0.245, 0.202

### O=C(Cc1ccccc1)[C@H]1CCCCOC1, C14H18O2

Frequencies (harmonic, cm-1): 23, 46, 50, 80, 94, 135, 196, 224, 255, 270, 305, 326, 349, 393, 412, 469, 482, 520, 520, 544, 627, 662, 678, 710, 746, 784, 805, 845, 857, 864, 887, 891, 934, 943, 960, 992, 998, 1006, 1017, 1022, 1041, 1051, 1066, 1101, 1109, 1150, 1167, 1174, 1186, 1201, 1210, 1222, 1236, 1268, 1286, 1300, 1310, 1320, 1340, 1350, 1359, 1371, 1371, 1399, 1404, 1410, 1427, 1480, 1481, 1489, 1496, 1502, 1504, 1519, 1532, 1632, 1651, 1750, 2993, 3016, 3024, 3026, 3049, 3052, 3067, 3070, 3073, 3078, 3094, 3100, 3134, 3176, 3180, 3189, 3195, 3206
Zero-point energy: 185.1 kcal/mol
Entropy at 298.15 K (vibrations below 60 cm^-1 counted as 60): 498.8 J/(mol K)
Rotational constants (GHz): 0.753, 0.434, 0.349

### C=C[C@H](F)O/C=C/[N+](=O)[O-], C5H6FNO3

Frequencies (harmonic, cm-1): 53, 60, 93, 117, 160, 232, 274, 300, 374, 410, 522, 584, 625, 696, 733, 789, 830, 931, 973, 987, 1007, 1024, 1033, 1082, 1206, 1243, 1287, 1312, 1332, 1373, 1379, 1400, 1484, 1581, 1696, 1709, 3069, 3155, 3194, 3240, 3252, 3283
Zero-point energy: 71.6 kcal/mol
Entropy at 298.15 K (vibrations below 60 cm^-1 counted as 60): 415.7 J/(mol K)
Rotational constants (GHz): 3.711, 0.563, 0.532

### C=C[C@H](F)O/C=C\[N+](=O)[O-], C5H6FNO3

Frequencies (harmonic, cm-1): 36, 44, 81, 98, 123, 218, 281, 375, 388, 410, 536, 577, 646, 704, 730, 804, 833, 947, 948, 986, 991, 1010, 1042, 1067, 1145, 1195, 1302, 1321, 1368, 1379, 1418, 1438, 1464, 1576, 1701, 1724, 3050, 3163, 3179, 3194, 3262, 3280
Zero-point energy: 71.5 kcal/mol
Entropy at 298.15 K (vibrations below 60 cm^-1 counted as 60): 418.6 J/(mol K)
Rotational constants (GHz): 2.761, 0.715, 0.588

### COB(O)c1ncc(/C=N\c2csc(C(=O)C3CCCC3)c2)o1, C15H17BN2O4S

Frequencies (harmonic, cm-1): 6, 22, 36, 47, 50, 57, 71, 75, 80, 95, 125, 137, 162, 199, 208, 231, 239, 246, 264, 278, 299, 353, 373, 422, 452, 477, 521, 533, 552, 576, 582, 612, 639, 647, 662, 683, 691, 738, 745, 756, 777, 806, 836, 866, 872, 880, 885, 886, 919, 941, 945, 958, 965, 967, 1003, 1014, 1022, 1036, 1066, 1086, 1096, 1145, 1160, 1173, 1188, 1191, 1196, 1217, 1224, 1225, 1245, 1266, 1304, 1307, 1311, 1324, 1332, 1343, 1351, 1366, 1369, 1386, 1425, 1440, 1468, 1498, 1499, 1505, 1507, 1512, 1523, 1523, 1562, 1581, 1593, 1682, 1710, 3036, 3043, 3054, 3058, 3066, 3078, 3100, 3105, 3113, 3119, 3132, 3140, 3161, 3233, 3248, 3276, 3819
Zero-point energy: 196.1 kcal/mol
Entropy at 298.15 K (vibrations below 60 cm^-1 counted as 60): 658.6 J/(mol K)
Rotational constants (GHz): 0.358, 0.131, 0.112

### CON1CC[C@H](N)C1, C5H12N2O

Frequencies (harmonic, cm-1): 32, 67, 140, 196, 291, 310, 370, 404, 444, 492, 584, 673, 834, 840, 884, 922, 946, 1002, 1022, 1023, 1080, 1113, 1139, 1168, 1176, 1187, 1220, 1239, 1261, 1285, 1314, 1325, 1342, 1374, 1425, 1465, 1489, 1499, 1505, 1517, 1530, 1660, 2982, 3002, 3022, 3078, 3087, 3092, 3106, 3110, 3133, 3136, 3486, 3574
Zero-point energy: 112.4 kcal/mol
Entropy at 298.15 K (vibrations below 60 cm^-1 counted as 60): 380.8 J/(mol K)
Rotational constants (GHz): 4.040, 1.331, 1.182